# Calculated reaction thermochemistry (gas phase, 298.15 K, ±3 kJ/mol)

reaction	type	ΔH (kJ/mol)
COC(=O)C1C=C(c2ccco2)C1 + bromine (BrBr) → COC(=O)C1CC(Br)(c2ccco2)C1Br	addition of bromine to the C=C bond	-116
COC(=O)C1C=C(c2ccco2)C1 + nitric acid (O[N+](=O)[O-]) → COC(=O)C1C=C(c2occc2[N+](=O)[O-])C1 + water (O)	nitration of the aromatic ring with nitric acid	-110
COC(=O)C1C=C(c2ccco2)C1 + hydrogen chloride (Cl) → COC(=O)C1CC(Cl)(c2ccco2)C1	addition of hydrogen chloride to the C=C bond	-63
COC(=O)C1C=C(c2ccco2)C1 + nitric acid (O[N+](=O)[O-]) → COC(=O)C1C=C(c2cc([N+](=O)[O-])co2)C1 + water (O)	nitration of the aromatic ring with nitric acid	-112
COC(=O)C1C=C(c2ccco2)C1 + methane (C) → CC1C=C(c2ccco2)C1 + methyl formate (COC=O)	exchange of groups with methane	35
COC(=O)C1C=C(c2ccco2)C1 + water (O) → methanol (CO) + O=C(O)C1C=C(c2ccco2)C1	hydrolysis of the C(=O)-O bond	21
COC(=O)C1C=C(c2ccco2)C1 + hydrogen bromide (Br) → COC(=O)C1CC(c2ccco2)C1Br	addition of hydrogen bromide to the C=C bond	-77
COC(=O)C1C=C(c2ccco2)C1 + hydrogen ([H][H]) → COC(=O)C1CC(c2ccco2)C1	hydrogenation of the C=C bond	-121
CC(=O)OCC(=O)OC(=O)CC(N)=O + water (O) → acetic acid (CC(=O)O) + NC(=O)CC(=O)OC(=O)CO	hydrolysis of the C(=O)-O bond	13
CC(=O)OCC(=O)OC(=O)CC(N)=O + chlorine (ClCl) → CC(=O)OCC(=O)OC(=O)C(Cl)C(N)=O + hydrogen chloride (Cl)	chlorination of a saturated carbon	-92
CC(=O)OCC(=O)OC(=O)CC(N)=O + water (O) → CC(=O)OCC(=O)O + NC(=O)CC(=O)O	hydrolysis of the C(=O)-O bond	-42
CC(=O)OCC(=O)OC(=O)CC(N)=O + methane (C) → CCC(=O)OC(=O)COC(C)=O + formamide (NC=O)	exchange of groups with methane	33
CC(=O)OCC(=O)OC(=O)CC(N)=O + water (O) → CC(=O)OCC(=O)OC(=O)CC(=O)O + ammonia (N)	hydrolysis of the C(=O)-N bond	12
CC(=O)OCC(=O)OC(=O)CC(N)=O + chlorine (ClCl) → NC(=O)CC(=O)OC(=O)COC(=O)CCl + hydrogen chloride (Cl)	chlorination of a saturated carbon	-89
CC(=O)OCC(=O)OC(=O)CC(N)=O + methane (C) → CC(=O)OCC(=O)OC=O + CCC(N)=O	exchange of groups with methane	33
C=C(C=CCC(=O)O)c1ccc(Cl)cc1 + chlorine (ClCl) → C=C(C=CCC(=O)O)c1ccc(Cl)cc1Cl + hydrogen chloride (Cl)	chlorination of the aromatic ring	-116
C=C(C=CCC(=O)O)c1ccc(Cl)cc1 + nitric acid (O[N+](=O)[O-]) → C=C(C=CCC(=O)O)c1ccc(Cl)cc1[N+](=O)[O-] + water (O)	nitration of the aromatic ring with nitric acid	-109
C=C(C=CCC(=O)O)c1ccc(Cl)cc1 + hydrogen chloride (Cl) → C=C(CC(Cl)CC(=O)O)c1ccc(Cl)cc1	addition of hydrogen chloride to the C=C bond	-52
C=C(C=CCC(=O)O)c1ccc(Cl)cc1 + chlorine (ClCl) → C=C(C=CCC(=O)O)c1ccc(Cl)c(Cl)c1 + hydrogen chloride (Cl)	chlorination of the aromatic ring	-114
C=C(C=CCC(=O)O)c1ccc(Cl)cc1 + nitric acid (O[N+](=O)[O-]) → C=C(C=CCC(=O)O)c1ccc(Cl)c([N+](=O)[O-])c1 + water (O)	nitration of the aromatic ring with nitric acid	-99
C=C(C=CCC(=O)O)c1ccc(Cl)cc1 + methane (C) → C=CC=CCC(=O)O + Cc1ccc(Cl)cc1	exchange of groups with methane	24
C=C(C=CCC(=O)O)c1ccc(Cl)cc1 + ethylene (C=C) → O=C(O)CC1C=C(c2ccc(Cl)cc2)CCC1	Diels-Alder reaction with ethylene	-174
C=C(C=CCC(=O)O)c1ccc(Cl)cc1 + hydrogen chloride (Cl) → CC(Cl)(C=CCC(=O)O)c1ccc(Cl)cc1	addition of hydrogen chloride to the C=C bond	-43
COCNS(=O)(=O)c1cccc(CO)c1 + chlorine (ClCl) → COCNS(=O)(=O)c1ccc(Cl)c(CO)c1 + hydrogen chloride (Cl)	chlorination of the aromatic ring	-123
COCNS(=O)(=O)c1cccc(CO)c1 → COCNS(=O)(=O)c1cccc(C=O)c1 + hydrogen ([H][H])	loss of hydrogen from the alcohol	60
COCNS(=O)(=O)c1cccc(CO)c1 + methane (C) → methanol (CO) + COCNS(=O)(=O)c1cccc(C)c1	exchange of groups with methane	14
COCNS(=O)(=O)c1cccc(CO)c1 + chlorine (ClCl) → COCNS(=O)(=O)c1cccc(CO)c1Cl + hydrogen chloride (Cl)	chlorination of the aromatic ring	-114
COCNS(=O)(=O)c1cccc(CO)c1 + chlorine (ClCl) → COCNS(=O)(=O)c1cccc(C(O)Cl)c1 + hydrogen chloride (Cl)	chlorination of a saturated carbon	-140
COCNS(=O)(=O)c1cccc(CO)c1 + nitric acid (O[N+](=O)[O-]) → COCNS(=O)(=O)c1cccc(CO)c1[N+](=O)[O-] + water (O)	nitration of the aromatic ring with nitric acid	-108
COCNS(=O)(=O)c1cccc(CO)c1 + chlorine (ClCl) → COC(Cl)NS(=O)(=O)c1cccc(CO)c1 + hydrogen chloride (Cl)	chlorination of a saturated carbon	-133
COCNS(=O)(=O)c1cccc(CO)c1 + nitric acid (O[N+](=O)[O-]) → COCNS(=O)(=O)c1cc(CO)cc([N+](=O)[O-])c1 + water (O)	nitration of the aromatic ring with nitric acid	-122
COC(=O)CNC(=O)NCC(C)(C)C + water (O) → CC(C)(C)CN + COC(=O)CNC(=O)O	hydrolysis of the C(=O)-N bond	21
COC(=O)CNC(=O)NCC(C)(C)C + water (O) → CC(C)(C)CNC(=O)O + COC(=O)CN	hydrolysis of the C(=O)-N bond	13
COC(=O)CNC(=O)NCC(C)(C)C + water (O) → CC(C)(C)CNC(=O)NCC(=O)O + methanol (CO)	hydrolysis of the C(=O)-O bond	22
COC(=O)CNC(=O)NCC(C)(C)C + methane (C) → CNC(=O)NCC(C)(C)C + methyl acetate (COC(C)=O)	exchange of groups with methane	18
COC(=O)CNC(=O)NCC(C)(C)C + chlorine (ClCl) → COC(=O)CNC(=O)NCC(C)(C)CCl + hydrogen chloride (Cl)	chlorination of a saturated carbon	-126
COC(=O)CNC(=O)NCC(C)(C)C + chlorine (ClCl) → COC(=O)CNC(=O)NC(Cl)C(C)(C)C + hydrogen chloride (Cl)	chlorination of a saturated carbon	-133
COC(=O)CNC(=O)NCC(C)(C)C + methane (C) → isobutane (CC(C)C) + CCNC(=O)NCC(=O)OC	exchange of groups with methane	24
CCC1CCNC1 + methane (C) → ethane (CC) + CC1CCNC1	exchange of groups with methane	12
CCC1CCNC1 + chlorine (ClCl) → CCC1(Cl)CCNC1 + hydrogen chloride (Cl)	chlorination of a saturated carbon	-144
CCC1CCNC1 + chlorine (ClCl) → ClCCC1CCNC1 + hydrogen chloride (Cl)	chlorination of a saturated carbon	-120
C=CSC(C=C)CF + bromine (BrBr) → C=CSC(CF)C(Br)CBr	addition of bromine to the C=C bond	-111
C=CSC(C=C)CF + 1,3-butadiene (C=CC=C) → C=CSC(CF)C1CC=CCC1	Diels-Alder reaction with 1,3-butadiene	-167
C=CSC(C=C)CF + chlorine (ClCl) → C=CSC(C=C)C(F)Cl + hydrogen chloride (Cl)	chlorination of a saturated carbon	-124
C=CSC(C=C)CF + hydrogen bromide (Br) → C=CSC(CF)C(C)Br	addition of hydrogen bromide to the C=C bond	-80
C=CSC(C=C)CF + methane (C) → C=CCSC=C + CCF	exchange of groups with methane	10
C=CSC(C=C)CF + hydrogen bromide (Br) → C=CSC(CF)CCBr	addition of hydrogen bromide to the C=C bond	-73
C=CSC(C=C)CF + 1,3-butadiene (C=CC=C) → C=CC(CF)SC1CC=CCC1	Diels-Alder reaction with 1,3-butadiene	-167
C=CSC(C=C)CF + hydrogen chloride (Cl) → C=CC(CF)SCCCl	addition of hydrogen chloride to the C=C bond	-57
Fc1ccc2cc(S)oc2c1 + nitric acid (O[N+](=O)[O-]) → O=[N+]([O-])c1cc2cc(S)oc2cc1F + water (O)	nitration of the aromatic ring with nitric acid	-96
Fc1ccc2cc(S)oc2c1 + chlorine (ClCl) → Fc1ccc2c(Cl)c(S)oc2c1 + hydrogen chloride (Cl)	chlorination of the aromatic ring	-110
Fc1ccc2cc(S)oc2c1 + nitric acid (O[N+](=O)[O-]) → O=[N+]([O-])c1cc(F)cc2oc(S)cc12 + water (O)	nitration of the aromatic ring with nitric acid	-118